## Conformers, calculated (gas phase, atoms numbered as in the SMILES, hydrogens last, from a machine-learned potential, ±0.4 kJ/mol)

### CC(C)(C)NC(=S)Nc1ccc(F)cc1

| conformer | shape | ΔE (kJ/mol) |
| --- | --- | --- |
| 1 | C1-C2-N5-C6 -61°; C2-N5-C6-S7 -2°; N5-C6-N8-C9 1°; C6-N8-C9-C10 122° | 0.00 |
| 2 | C1-C2-N5-C6 61°; C2-N5-C6-S7 4°; N5-C6-N8-C9 4°; C6-N8-C9-C10 -124° | 0.19 |
| 3 | C1-C2-N5-C6 71°; C2-N5-C6-S7 169°; N5-C6-N8-C9 -177°; C6-N8-C9-C10 -50° | 13.77 |
| 4 | C1-C2-N5-C6 63°; C2-N5-C6-S7 1°; N5-C6-N8-C9 -176°; C6-N8-C9-C10 -59° | 14.02 |

### CC(C)NC(=S)NC(F)(F)F

| conformer | shape | ΔE (kJ/mol) |
| --- | --- | --- |
| 1 | C1-C2-N4-C5 153°; C2-N4-C5-S6 -1°; N4-C5-N7-C8 30°; C5-N7-C8-F9 172° | 0.00 |
| 2 | C1-C2-N4-C5 -67°; C2-N4-C5-S6 2°; N4-C5-N7-C8 34°; C5-N7-C8-F9 170° | 14.75 |
| 3 | C1-C2-N4-C5 82°; C2-N4-C5-S6 4°; N4-C5-N7-C8 -173°; C5-N7-C8-F9 58° | 19.10 |
| 4 | C1-C2-N4-C5 167°; C2-N4-C5-S6 167°; N4-C5-N7-C8 -174°; C5-N7-C8-F9 177° | 22.46 |
| 5 | C1-C2-N4-C5 94°; C2-N4-C5-S6 -145°; N4-C5-N7-C8 66°; C5-N7-C8-F9 47° | 24.78 |

### CC(C)NC(=S)NC(N)=O

| conformer | shape | ΔE (kJ/mol) |
| --- | --- | --- |
| 1 | C1-C2-N4-C5 83°; C2-N4-C5-S6 2°; N4-C5-N7-C8 2°; C5-N7-C8-N9 179°; N7-C8-N9-H20 -169°; hydrogen bond N4-H···O10 1.85 Å | 0.00 |
| 2 | C1-C2-N4-C5 63°; C2-N4-C5-S6 0°; N4-C5-N7-C8 -1°; C5-N7-C8-N9 -179°; N7-C8-N9-H20 -169°; hydrogen bond N4-H···O10 1.82 Å | 13.62 |
| 3 | C1-C2-N4-C5 -154°; C2-N4-C5-S6 2°; N4-C5-N7-C8 -180°; C5-N7-C8-N9 1°; N7-C8-N9-H20 -179° | 16.50 |
| 4 | C1-C2-N4-C5 163°; C2-N4-C5-S6 175°; N4-C5-N7-C8 179°; C5-N7-C8-N9 2°; N7-C8-N9-H20 -178° | 17.24 |